## Calculated electron affinities of radicals (gas phase, 298.15 K, ±0.03 eV)

radical: anion; electron affinity (eV)
- O=C[CH]C(=O)C=C(O)B(O)O: O=C[CH-]C(=O)C=C(O)B(O)O; 3.345
- O=C(O)[CH]C(O)=CC(=O)COc1ccccc1: O=C(O)[CH-]C(O)=CC(=O)COc1ccccc1; 3.348
- O=CC(O)=CC(=O)[CH]c1ccc([N+](=O)[O-])cc1: O=CC(O)=CC(=O)[CH-]c1ccc([N+](=O)[O-])cc1; 3.397
- [O]C(=CC(=O)COc1ccccc1)CC(=O)O: O=C(O)CC([O-])=CC(=O)COc1ccccc1; 3.573
- [O]C(=CC(=O)CC=O)B(O)O: O=CCC(=O)C=C([O-])B(O)O; 3.809
- [O]C(C=O)=CC(=O)Cc1ccc([N+](=O)[O-])cc1: O=CC([O-])=CC(=O)Cc1ccc([N+](=O)[O-])cc1; 3.835
- [O]B(O)C(O)=CC(=O)CC=O: O=CCC(=O)C=C(O)B([O-])O; 4.210